**Computed heats of reaction (isolated molecules, 298.15 K, ±1.8 to 4 kJ/mol)**

| reaction | type | heat of reaction (kJ/mol) | Gibbs energy of reaction (kJ/mol) | log10 K |
| --- | --- | --- | --- | --- |
| O=Cc1c[nH]c2ccccc12 + O[N+](=O)[O-] → O=Cc1c[nH]c2ccc([N+](=O)[O-])cc12 + O | nitration of the aromatic ring with nitric acid | -123.5 | -118.3 | 20.7 |
| O=Cc1c[nH]c2ccccc12 + [H][H] → OCc1c[nH]c2ccccc12 | hydrogenation of the C=O bond | -50.5 | -16.8 | 2.9 |
| O=[N+]([O-])c1ccc([N+](=O)[O-])cc1 + O[N+](=O)[O-] → O=[N+]([O-])c1ccc([N+](=O)[O-])c([N+](=O)[O-])c1 + O | nitration of the aromatic ring with nitric acid | -68.9 | -65.9 | 11.5 |
| O=[N+]([O-])c1ccc([N+](=O)[O-])cc1 + 3 [H][H] → Nc1ccc([N+](=O)[O-])cc1 + 2 O | reduction of the nitro group with hydrogen | -478.0 | -467.6 | 81.9 |
| O=C(S)C1CC1 + [H][H] → CCCC(=O)S | opening of the three-membered ring with hydrogen | -142.0 | -109.3 | 19.2 |
| O=C(S)C1CC1 + [H][H] → CC(C)C(=O)S | opening of the three-membered ring with hydrogen | -146.9 | -114.1 | 20.0 |
| C=CC(CCl)CC(C=C)c1cccs1 + Br → C=CC(CCl)CC(CCBr)c1cccs1 | addition of hydrogen bromide to the C=C bond | -69.8 | -21.3 | 3.7 |
| C=CC(CCl)CC(C=C)c1cccs1 + C=CC=C → C=CC(CCl)CC(c1cccs1)C1CC=CCC1 | Diels-Alder reaction with 1,3-butadiene | -170.2 | -106.6 | 18.7 |
| CP(C)C1CCSCN1 + ClCl → CP(C)C1CC(Cl)SCN1 + Cl | chlorination of a saturated carbon | -125.5 | -122.4 | 21.4 |
| CP(C)C1CCSCN1 + ClCl → CP(CCl)C1CCSCN1 + Cl | chlorination of a saturated carbon | -115.5 | -112.1 | 19.6 |
| CC#C[SiH2]OCN(C)C + C → C#C[SiH2]OCN(C)C + CC | exchange of groups with methane | 35.1 | 36.9 | -6.5 |
| CC#C[SiH2]OCN(C)C + ClCl → CN(C)CO[SiH2]C#CCCl + Cl | chlorination of a saturated carbon | -97.0 | -92.6 | 16.2 |
| CS(=O)(=O)c1ccc2nc[nH]c2c1 + ClCl → CS(=O)(=O)c1ccc2nc[nH]c2c1Cl + Cl | chlorination of the aromatic ring | -107.4 | -104.3 | 18.3 |
| CS(=O)(=O)c1ccc2nc[nH]c2c1 + ClCl → CS(=O)(=O)c1ccc2nc(Cl)[nH]c2c1 + Cl | chlorination of the aromatic ring | -115.7 | -113.6 | 19.9 |
| CC#CCCOC(C)=O + [H][H] → CC=CCCOC(C)=O | hydrogenation of the C#C bond to C=C | -162.3 | -120.8 | 21.2 |
| CC#CCCOC(C)=O + O → CC#CCCO + CC(=O)O | hydrolysis of the C(=O)-O bond | 12.2 | 7.0 | -1.2 |
| C=C(C)CC(C)OC(=O)CCF + Cl → CC(CC(C)(C)Cl)OC(=O)CCF | addition of hydrogen chloride to the C=C bond | -71.8 | -23.5 | 4.1 |
| C=C(C)CC(C)OC(=O)CCF + ClCl → C=C(C)CC(C)(Cl)OC(=O)CCF + Cl | chlorination of a saturated carbon | -115.8 | -110.0 | 19.3 |
| CC(=O)Nc1cccc(OCCN)c1 + ClCl → CC(=O)Nc1cc(Cl)cc(OCCN)c1 + Cl | chlorination of the aromatic ring | -118.3 | -116.0 | 20.3 |
| CC#CC1=CC1SC + ClCl → CC#CC1=CC1SCCl + Cl | chlorination of a saturated carbon | -116.3 | -112.3 | 19.7 |
| CC#CC1=CC1SC + O → CC#CC1C(O)C1SC | addition of water to the C=C bond | -125.6 | -75.0 | 13.1 |
| CC(C)C1CCCC1c1ccccc1 + ClCl → CC(CCl)C1CCCC1c1ccccc1 + Cl | chlorination of a saturated carbon | -122.4 | -119.0 | 20.9 |
| CC(C)C1CCCC1c1ccccc1 + O[N+](=O)[O-] → CC(C)C1CCCC1c1ccccc1[N+](=O)[O-] + O | nitration of the aromatic ring with nitric acid | -117.8 | -111.0 | 19.4 |